## Geometry, calculated (isolated molecules, Å, at the energy minimum)

16
C6H8OS
H 1.095 1.634 -0.444
H -1.077 -0.509 2.703
C -1.288 0.251 0.718
S -0.362 -2.299 0.335
H 2.863 -0.544 -1.689
C -0.485 -0.743 -0.104
C -1.869 -0.177 2.033
H -0.559 0.422 -1.871
O -1.436 1.372 0.277
C 0.178 -0.173 -1.329
C 1.338 0.706 -0.946
H 0.520 -0.994 -1.955
H -2.402 0.664 2.464
C 2.606 0.381 -1.189
H -2.539 -1.024 1.896
H 3.416 1.034 -0.899
SMILES: C=CCC(=S)C(C)=O